# Isomers, computed (isolated molecules, 298.15 K)

## C8H17NOS (±2 kJ/mol)

isomer                          relative enthalpy (kJ/mol)
CSCCCCCNC(C)=O                  0
CN(CS)C(=O)CC(C)(C)C            5
CC(C)(C)CC(=O)SCCN              8
C[S@@](=O)[C@H]1CC[C@H](CN)CC1  89

## C14H15N3O (±3 kJ/mol)

isomer                                       relative enthalpy (kJ/mol)
Cc1ccc(NC(=O)Nc2ccc(N)cc2)cc1                0
CC(=O)Nc1ccccc1CNc1ccccn1                    26
Nc1ccc(CC(=O)NCc2ccncc2)cc1                  44
O=C(N[C@@H]1CCCc2cn[nH]c21)c1ccccc1          60
CN(C)c1ccc(C(=O)Nc2cccnc2)cc1                98
C=Cc1c(Cn2ccnc2)cccc1NC(C)=O                 115
O=C(c1ncccn1)[C@@H]1CCCCc2[nH]ccc21          132
N[C@@H]1CCc2c(ncc3ccc(/C=N/O)cc23)C1         182
O/N=C/c1ccc(CCCc2ccncc2)cn1                  250
O[C@@H](/C(=C/[C@H]1CN1)c1ccc[nH]1)c1ccccn1  260
C#CC1(/N=N/c2ccncc2C=O)CCCCC1                411
C#Cc1nncc2cc(OC)cc(CNCC)c12                  414

## C7H12O3S (±0.9 kJ/mol)

isomer                          relative enthalpy (kJ/mol)
C[S@@](=O)[C@@H](CC1CC1)C(=O)O  0
C[S@@](=O)[C@H](CC1CC1)C(=O)O   2

## C5H7NO6S (±1 kJ/mol)

isomer                                         relative enthalpy (kJ/mol)
CS(=O)(=O)[C@@H]1C[C@@H]([N+](=O)[O-])C(=O)O1  0
CS(=O)(=O)[C@@H]1C[C@H]([N+](=O)[O-])C(=O)O1   15

## C7H13NO2 (±0.8 kJ/mol)

isomer                relative enthalpy (kJ/mol)
CC(=O)C/C(=N\O)C(C)C  0
CC(=O)C/C(=N/O)C(C)C  3

## C9H15N5OS (±3 kJ/mol)

isomer                                    relative enthalpy (kJ/mol)
NN[C@@]1(NC(=O)n2ccnc2)CCCSC1             0
NN[C@@H]1CCCC[C@@H]1C(=O)Nc1cnsn1         6
O=C(N[C@@H]1CCCCCSC1)c1nnn[nH]1           63
C1C[C@@H]2CO[C@H](Nc3nn[nH]n3)[C@H]2CCS1  117
CS/C(=N\OC(C)(C)C)c1cc(N)nnn1             263
C[C@@]12CC[C@]1(NN)C[C@@H](Oc1nnns1)C2    275

## C10H15OP (±2 kJ/mol)

isomer                 relative enthalpy (kJ/mol)
CCc1cccc(P(C)(C)=O)c1  0
CP(C)c1cccc(CCO)c1     161
CP(C)c1ccc(CCO)cc1     162
COc1cccc(CP(C)C)c1     184
COCc1cccc(P(C)C)c1     209
COCc1ccc(P(C)C)cc1     210
CCOC[P@@](C)c1ccccc1   214
COCC[P@@H]Cc1ccccc1    233

## C6H6N2O2 (±1.9 kJ/mol)

isomer                relative enthalpy (kJ/mol)
Cc1cncnc1C(=O)O       0
CC(=O)c1ccc(O)nn1     118
Cc1coc(OCC#N)n1       154
COC(=O)c1cccnn1       156
C=Cc1cc(C(N)=O)no1    169
O=Cc1ccc(CO)nn1       191
COc1ccc(C=O)nn1       196
C#C[C@@H](C)Oc1conn1  453